# Computed isomers (isolated molecules, 298.15 K, machine-learned potential, ±1.9 kJ/mol)

## C14H22N2O2S4

isomer                                                        ΔH relative to the lowest isomer listed (kJ/mol)
C#C[C@@H]1CCS[C@@H]1S[C@H]1CCCS[C@@]2(S(N)(=O)=O)CNC[C@@H]12  0.0
C#C[C@@H]1CCS[C@@H]1S[C@@H]1CCCS[C@]2(S(N)(=O)=O)CNC[C@H]12   4.9
C#C[C@@H]1CCS[C@@H]1S[C@H]1CCCS[C@]2(S(N)(=O)=O)CNC[C@@H]12   18.5
C#C[C@@H]1CCS[C@@H]1S[C@@H]1CCCS[C@@]2(S(N)(=O)=O)CNC[C@H]12  31.8

## C7H6FN5O

isomer                        ΔH relative to the lowest isomer listed (kJ/mol)
NNc1c(F)cnc2ncc(O)nc12        0.0
F[C@@H](Oc1nnc[nH]1)c1ccncn1  12.3
C[C@@H](c1ccnc(F)n1)c1nnno1   91.8